Electron affinities of radicals, computed (isolated molecules, 298.15 K, from a machine-learned potential, ±0.02 eV):

radical: anion, electron affinity (eV)
- CC(C)(C)COC(=O)[C](O)C(C)(C)C: CC(C)(C)COC(=O)[C-](O)C(C)(C)C, 1.208
- CC(C)(C)COC(=O)C([O])C(C)(C)C: CC(C)(C)COC(=O)C([O-])C(C)(C)C, 2.561
- C[C]1CC(F)OC1=O: C[C-]1CC(F)OC1=O, 1.877
- COC(=O)[CH]C(C)CCN: COC(=O)[CH-]C(C)CCN, 1.602
- COC(=O)CC(C)CC[NH]: COC(=O)CC(C)CC[NH-], 0.958